Reaction enthalpies from bond strengths, computed (isolated molecules, 298.15 K, bond dissociation enthalpies in kJ/mol, ±2 kJ/mol):

C=CC(CC)S(C)=O + F (hydrogen fluoride) → CCC(F)S(C)=O + C=C (ethylene)
Broken: C-C in C=CC(CC)S(C)=O 415.8, F-H in F (hydrogen fluoride) 570.3
Formed: C-F in CCC(F)S(C)=O 461.3, C-H in C=C (ethylene) 462.1
ΔH = 986.1 - 923.4 = 62.7 kJ/mol